Computed bond dissociation enthalpies of C#CCCc1cccc(C(C)(C)C)c1 (isolated molecules, 298.15 K, ±2 kJ/mol)

bond,radicals formed,bond dissociation enthalpy (kJ/mol)
C-C,[C]#C + [CH2]Cc1cccc(C(C)(C)C)c1,526
C-C,C#C[CH2] + [CH2]c1cccc(C(C)(C)C)c1,279
C-C,C#CC[CH2] + CC(C)(C)c1c[c]ccc1,433
C-C,C#CCCc1c[c]ccc1 + tert-butyl radical (C[C](C)C),412
C-C,C#CCCc1cccc([C](C)C)c1 + methyl radical ([CH3]),319
C-H,[C]#CCCc1cccc(C(C)(C)C)c1 + hydrogen atom ([H]),557
C-H,C#C[CH]Cc1cccc(C(C)(C)C)c1 + hydrogen atom ([H]),374
C-H,C#CC[CH]c1cccc(C(C)(C)C)c1 + hydrogen atom ([H]),372
C-H,C#CCCc1[c]ccc(C(C)(C)C)c1 + hydrogen atom ([H]),472
C-H,C#CCCc1c[c]cc(C(C)(C)C)c1 + hydrogen atom ([H]),470
C-H,C#CCCc1cc[c]c(C(C)(C)C)c1 + hydrogen atom ([H]),467
C-H,C#CCCc1cccc(C([CH2])(C)C)c1 + hydrogen atom ([H]),427
C-H,C#CCCc1[c]c(C(C)(C)C)ccc1 + hydrogen atom ([H]),466